**Computed conformers (gas phase, atoms numbered as in the SMILES, hydrogens last, ±0.1 kcal/mol)**

**COc1ccc(/C=C/C=N\C(C)(C)C)cc1**

conformer: shape | energy above the lowest (kcal/mol)
- 1: C1-O2-C3-C4 0°; C5-C6-C7-C8 179°; C7-C8-C9-N10 -179°; C9-N10-C11-C12 179° | 0.00
- 2: C1-O2-C3-C4 -2°; C5-C6-C7-C8 2°; C7-C8-C9-N10 179°; C9-N10-C11-C12 -63° | 0.22
- 3: C1-O2-C3-C4 1°; C5-C6-C7-C8 12°; C7-C8-C9-N10 -178°; C9-N10-C11-C12 179° | 0.31

**COc1ccc(/C=C\C=N\C(C)(C)C)cc1**

- 1: C1-O2-C3-C4 -178°; C5-C6-C7-C8 -141°; C7-C8-C9-N10 -174°; C9-N10-C11-C12 -168° | 0.00
- 2: C1-O2-C3-C4 179°; C5-C6-C7-C8 -140°; C7-C8-C9-N10 -173°; C9-N10-C11-C12 -64° | 0.00
- 3: C1-O2-C3-C4 2°; C5-C6-C7-C8 -141°; C7-C8-C9-N10 -174°; C9-N10-C11-C12 -178° | 0.03
- 4: C1-O2-C3-C4 2°; C5-C6-C7-C8 -41°; C7-C8-C9-N10 173°; C9-N10-C11-C12 -173° | 0.04
- 5: C1-O2-C3-C4 0°; C5-C6-C7-C8 -142°; C7-C8-C9-N10 -174°; C9-N10-C11-C12 -64° | 0.04

**COc1ccc(/C=C/C=N/C(C)=O)cc1**

- 1: C1-O2-C3-C4 -179°; C5-C6-C7-C8 3°; C7-C8-C9-N10 180°; C9-N10-C11-C12 145° | 0.00
- 2: C1-O2-C3-C4 -179°; C5-C6-C7-C8 -179°; C7-C8-C9-N10 180°; C9-N10-C11-C12 145° | 0.18
- 3: C1-O2-C3-C4 180°; C5-C6-C7-C8 -177°; C7-C8-C9-N10 -178°; C9-N10-C11-C12 -142° | 0.18
- 4: C1-O2-C3-C4 1°; C5-C6-C7-C8 -2°; C7-C8-C9-N10 -179°; C9-N10-C11-C12 -140° | 0.95
- 5: C1-O2-C3-C4 180°; C5-C6-C7-C8 -1°; C7-C8-C9-N10 -2°; C9-N10-C11-C12 -144° | 2.52

**COc1ccc(/C=C/C=N\C(C)=O)cc1**

- 1: C1-O2-C3-C4 -180°; C5-C6-C7-C8 2°; C7-C8-C9-N10 -177°; C9-N10-C11-C12 115° | 0.00
- 2: C1-O2-C3-C4 0°; C5-C6-C7-C8 -1°; C7-C8-C9-N10 -177°; C9-N10-C11-C12 115° | 0.15

**COc1ccc(/C=C\C=N/C(C)=O)cc1**

- 1: C1-O2-C3-C4 -180°; C5-C6-C7-C8 -144°; C7-C8-C9-N10 -171°; C9-N10-C11-C12 -110° | 0.00
- 2: C1-O2-C3-C4 -179°; C5-C6-C7-C8 -146°; C7-C8-C9-N10 -168°; C9-N10-C11-C12 107° | 0.03
- 3: C1-O2-C3-C4 -179°; C5-C6-C7-C8 -37°; C7-C8-C9-N10 169°; C9-N10-C11-C12 -108° | 0.11

**COc1ccc(/C=C\C=N\C(C)=O)cc1**

- 1: C1-O2-C3-C4 -2°; C5-C6-C7-C8 37°; C7-C8-C9-N10 -173°; C9-N10-C11-C12 140° | 0.00
- 2: C1-O2-C3-C4 2°; C5-C6-C7-C8 -39°; C7-C8-C9-N10 173°; C9-N10-C11-C12 143° | 0.62
- 3: C1-O2-C3-C4 0°; C5-C6-C7-C8 145°; C7-C8-C9-N10 173°; C9-N10-C11-C12 141° | 0.74